# Conformers of CCN([C@H]1CCCN1)S(=O)(=O)c1cnncc1O, computed (isolated molecules, atoms numbered as in the SMILES, hydrogens last, ±0.4 kJ/mol)

conformer: shape | energy above the lowest (kJ/mol)
- 1: C1-C2-N3-C4 66°; C2-N3-C4-C5 132°; C2-N3-S9-O10 179°; N3-S9-C12-C13 -112°; C16-C17-O18-H34 163°; hydrogen bond O18-H···N8 1.71 Å | 0.0
- 2: C1-C2-N3-C4 -112°; C2-N3-C4-C5 -59°; C2-N3-S9-O10 -35°; N3-S9-C12-C13 -86°; C16-C17-O18-H34 -171°; hydrogen bond O18-H···O11 1.80 Å | 0.5
- 3: C1-C2-N3-C4 121°; C2-N3-C4-C5 -59°; C2-N3-S9-O10 20°; N3-S9-C12-C13 -64°; C16-C17-O18-H34 -178°; hydrogen bond O18-H···O11 1.76 Å | 4.8
- 4: C1-C2-N3-C4 -111°; C2-N3-C4-C5 -61°; C2-N3-S9-O10 121°; N3-S9-C12-C13 61°; C16-C17-O18-H34 180°; hydrogen bond O18-H···O10 1.75 Å | 7.1